## Conformers, calculated (gas phase, atoms numbered as in the SMILES, hydrogens last, ±0.4 kJ/mol)

### C[C@@H]1CC[C@@H]2SCN[C@@]2(Br)[C@@H](S(C)(=O)=O)C1

| conformer | shape | energy above the lowest (kJ/mol) |
| --- | --- | --- |
| 1 | C9-C11-S12-C13 -71° | 0.00 |
| 2 | C9-C11-S12-C13 75°; hydrogen bond N8-H···O14 2.01 Å | 0.54 |
| 3 | C9-C11-S12-C13 44° | 2.53 |
| 4 | C9-C11-S12-C13 80°; hydrogen bond N8-H···O14 2.05 Å | 3.52 |
| 5 | C9-C11-S12-C13 -156°; hydrogen bond N8-H···O14 1.89 Å | 8.84 |

### C[C@@H]1CC[C@@H]2SCN[C@@]2(Br)[C@H](S(C)(=O)=O)C1

| conformer | shape | energy above the lowest (kJ/mol) |
| --- | --- | --- |
| 1 | C9-C11-S12-C13 -90°; hydrogen bond N8-H···O15 1.92 Å | 0.00 |
| 2 | C9-C11-S12-C13 145°; hydrogen bond N8-H···O15 1.93 Å | 11.14 |
| 3 | C9-C11-S12-C13 94°; hydrogen bond N8-H···O15 2.09 Å | 15.64 |
| 4 | C9-C11-S12-C13 -54°; hydrogen bond N8-H···O15 2.10 Å | 28.99 |

### C=CCOC(=O)[C@@H](N)[N+](=O)[O-]

| conformer | shape | energy above the lowest (kJ/mol) |
| --- | --- | --- |
| 1 | C1-C2-C3-O4 0°; C2-C3-O4-C5 -90°; C3-O4-C5-O6 -1°; O4-C5-C7-N8 128°; C5-C7-N8-H18 173° | 0.00 |
| 2 | C1-C2-C3-O4 117°; C2-C3-O4-C5 81°; C3-O4-C5-O6 -2°; O4-C5-C7-N8 133°; C5-C7-N8-H18 171° | 0.95 |
| 3 | C1-C2-C3-O4 -125°; C2-C3-O4-C5 -176°; C3-O4-C5-O6 -3°; O4-C5-C7-N8 134°; C5-C7-N8-H18 48° | 1.00 |
| 4 | C1-C2-C3-O4 120°; C2-C3-O4-C5 -82°; C3-O4-C5-O6 -6°; O4-C5-C7-N8 134°; C5-C7-N8-H18 48° | 1.08 |
| 5 | C1-C2-C3-O4 121°; C2-C3-O4-C5 177°; C3-O4-C5-O6 -3°; O4-C5-C7-N8 131°; C5-C7-N8-H18 171° | 1.51 |

### CCNC(=O)OCCc1ccccc1

| conformer | shape | energy above the lowest (kJ/mol) |
| --- | --- | --- |
| 1 | C1-C2-N3-C4 -79°; C2-N3-C4-O5 -10°; N3-C4-O6-C7 177°; C4-O6-C7-C8 -81°; O6-C7-C8-C9 -178° | 0.00 |
| 2 | C1-C2-N3-C4 -77°; C2-N3-C4-O5 -10°; N3-C4-O6-C7 -175°; C4-O6-C7-C8 75°; O6-C7-C8-C9 54° | 0.44 |
| 3 | C1-C2-N3-C4 79°; C2-N3-C4-O5 12°; N3-C4-O6-C7 -173°; C4-O6-C7-C8 78°; O6-C7-C8-C9 59° | 1.20 |
| 4 | C1-C2-N3-C4 160°; C2-N3-C4-O5 -9°; N3-C4-O6-C7 177°; C4-O6-C7-C8 -81°; O6-C7-C8-C9 -179° | 2.23 |
| 5 | C1-C2-N3-C4 78°; C2-N3-C4-O5 11°; N3-C4-O6-C7 -178°; C4-O6-C7-C8 -178°; O6-C7-C8-C9 -180° | 3.37 |